Bond dissociation enthalpy by substituent, computed (isolated molecules, 298.15 K, machine-learned potential, ±2 kJ/mol)

substituent	molecule	product	bond dissociation enthalpy (kJ/mol)
benzyl	O=CN1CCC(Cc2ccccc2)CC1	O=CN1C[CH]C(Cc2ccccc2)CC1 + [H]	413.9
acetyl	CC(=O)C1CCN(C=O)CC1	CC(=O)C1[CH]CN(C=O)CC1 + [H]	416.8
tert-butyl	CC(C)(C)C1CCN(C=O)CC1	CC(C)(C)C1[CH]CN(C=O)CC1 + [H]	417.9
methylsulfonyl	CS(=O)(=O)C1CCN(C=O)CC1	CS(=O)(=O)C1[CH]CN(C=O)CC1 + [H]	418.6
dimethylamino	CN(C)C1CCN(C=O)CC1	CN(C)C1[CH]CN(C=O)CC1 + [H]	419.2
carbamoyl	NC(=O)C1CCN(C=O)CC1	NC(=O)C1[CH]CN(C=O)CC1 + [H]	419.3
phenyl	O=CN1CCC(c2ccccc2)CC1	O=CN1C[CH]C(c2ccccc2)CC1 + [H]	420.0
isopropyl	CC(C)C1CCN(C=O)CC1	CC(C)C1[CH]CN(C=O)CC1 + [H]	420.1
ethyl	CCC1CCN(C=O)CC1	CCC1[CH]CN(C=O)CC1 + [H]	420.9
aminomethyl	NCC1CCN(C=O)CC1	NCC1[CH]CN(C=O)CC1 + [H]	421.0
hydroxymethyl	O=CN1CCC(CO)CC1	O=CN1C[CH]C(CO)CC1 + [H]	421.3
methyl	CC1CCN(C=O)CC1	CC1[CH]CN(C=O)CC1 + [H]	421.8
methylthio	CSC1CCN(C=O)CC1	CSC1[CH]CN(C=O)CC1 + [H]	422.0
acetamido	CC(=O)NC1CCN(C=O)CC1	CC(=O)NC1[CH]CN(C=O)CC1 + [H]	422.4
methoxy	COC1CCN(C=O)CC1	COC1[CH]CN(C=O)CC1 + [H]	422.7
amino	NC1CCN(C=O)CC1	NC1[CH]CN(C=O)CC1 + [H]	422.7
mercapto	O=CN1CCC(S)CC1	O=CN1C[CH]C(S)CC1 + [H]	423.1
carboxy	O=CN1CCC(C(=O)O)CC1	O=CN1C[CH]C(C(=O)O)CC1 + [H]	423.6
fluoro	O=CN1CCC(F)CC1	O=CN1C[CH]C(F)CC1 + [H]	424.9
trifluoromethyl	O=CN1CCC(C(F)(F)F)CC1	O=CN1C[CH]C(C(F)(F)F)CC1 + [H]	425.1

substituent	molecule	product	bond dissociation enthalpy (kJ/mol)
ethyl	CCCNS(=O)(=O)CN	CCC[N]S(=O)(=O)CN + [H]	415.4
hydroxymethyl	NCS(=O)(=O)NCCO	NCS(=O)(=O)[N]CCO + [H]	418.3
mercapto	NCS(=O)(=O)NCS	NCS(=O)(=O)[N]CS + [H]	418.7
vinyl	C=CCNS(=O)(=O)CN	C=CC[N]S(=O)(=O)CN + [H]	419.2
aminomethyl	NCCNS(=O)(=O)CN	NCC[N]S(=O)(=O)CN + [H]	419.7
cyclopropyl	NCS(=O)(=O)NCC1CC1	NCS(=O)(=O)[N]CC1CC1 + [H]	421.0
methyl	CCNS(=O)(=O)CN	CC[N]S(=O)(=O)CN + [H]	423.3
benzyl	NCS(=O)(=O)NCCc1ccccc1	NCS(=O)(=O)[N]CCc1ccccc1 + [H]	423.3
amino	NCNS(=O)(=O)CN	NC[N]S(=O)(=O)CN + [H]	423.3
methylthio	CSCNS(=O)(=O)CN	CSC[N]S(=O)(=O)CN + [H]	423.4
trifluoromethyl	NCS(=O)(=O)NCC(F)(F)F	NCS(=O)(=O)[N]CC(F)(F)F + [H]	430.6
dimethylamino	CN(C)CNS(=O)(=O)CN	CN(C)C[N]S(=O)(=O)CN + [H]	432.1
carboxy	NCS(=O)(=O)NCC(=O)O	NCS(=O)(=O)[N]CC(=O)O + [H]	432.2
carbamoyl	NCS(=O)(=O)NCC(N)=O	NCS(=O)(=O)[N]CC(N)=O + [H]	435.4
acetyl	CC(=O)CNS(=O)(=O)CN	CC(=O)C[N]S(=O)(=O)CN + [H]	437.8
acetoxy	CC(=O)OCNS(=O)(=O)CN	CC(=O)OC[N]S(=O)(=O)CN + [H]	439.4
hydroxy	NCS(=O)(=O)NCO	NCS(=O)(=O)[N]CO + [H]	439.8
formyl	NCS(=O)(=O)NCC=O	NCS(=O)(=O)[N]CC=O + [H]	440.3
acetamido	CC(=O)NCNS(=O)(=O)CN	CC(=O)NC[N]S(=O)(=O)CN + [H]	442.4
nitro	NCS(=O)(=O)NC[N+](=O)[O-]	NCS(=O)(=O)[N]C[N+](=O)[O-] + [H]	445.6

substituent	molecule	product	bond dissociation enthalpy (kJ/mol)
H	C=C(C)Cc1ccccc1	[CH2]C(=C)C + [c]1ccccc1	376.5
fluoromethyl	C=C(C)Cc1cccc(CF)c1	[CH2]C(=C)C + FCc1c[c]ccc1	377.4
4-methoxyphenyl	C=C(C)Cc1cccc(-c2ccc(OC)cc2)c1	[CH2]C(=C)C + COc1ccc(-c2c[c]ccc2)cc1	377.5
2-hydroxyethyl	C=C(C)Cc1cccc(CCO)c1	[CH2]C(=C)C + OCCc1c[c]ccc1	377.6
chloro	C=C(C)Cc1cccc(Cl)c1	[CH2]C(=C)C + Clc1c[c]ccc1	378.5
4-cyanophenyl	C=C(C)Cc1cccc(-c2ccc(C#N)cc2)c1	[CH2]C(=C)C + N#Cc1ccc(-c2c[c]ccc2)cc1	379.5